# Deprotonation enthalpy by substituent (calculated, gas phase, 298.15 K, ±0.5 kcal/mol)

substituent,molecule,product,deprotonation enthalpy (kcal/mol)
nitro,CC(=O)NN1CCC([N+](=O)[O-])C1,CC(=O)NN1CC[C-]([N+](=O)[O-])C1,345.2
formyl,CC(=O)NN1CCC(C=O)C1,CC(=O)NN1CC[C-](C=O)C1,353.8
acetyl,CC(=O)NN1CCC(C(C)=O)C1,CC(=O)NN1CC[C-](C(C)=O)C1,356.5
carboxy,CC(=O)NN1CCC(C(=O)O)C1,CC(=O)NN1CC[C-](C(=O)O)C1,357.7
methylsulfonyl,CC(=O)NN1CCC(S(C)(=O)=O)C1,CC(=O)NN1CC[C-](S(C)(=O)=O)C1,358.6
methoxycarbonyl,COC(=O)C1CCN(NC(C)=O)C1,COC(=O)[C-]1CCN(NC(C)=O)C1,360.4
cyano,CC(=O)NN1CCC(C#N)C1,CC(=O)NN1CC[C-](C#N)C1,364.2
carbamoyl,CC(=O)NN1CCC(C(N)=O)C1,CC(=O)NN1CC[C-](C(N)=O)C1,365.4